Geometry of CC(=O)[C@H]1CCCC[C@H]1N, C8H15NO (calculated, gas phase, Å, at the energy minimum)

25
CC(=O)[C@H]1CCCC[C@H]1N
C -1.80 -0.62 0.46
C -0.83 0.45 -1.60
H -2.60 -1.25 0.85
H 1.32 -0.26 2.91
H 1.50 1.52 3.03
C -1.96 -0.42 -1.05
H -1.89 0.35 0.96
C -0.45 -1.25 0.78
H -0.92 1.46 -1.18
C 0.90 0.84 1.09
H -1.94 -1.40 -1.54
C 0.55 -0.11 -1.25
O 0.49 1.93 0.76
H 1.64 -0.99 0.36
H -2.93 0.02 -1.27
H 2.70 0.53 2.16
H -0.40 -2.23 0.31
C 1.64 0.65 2.39
H 0.65 -1.08 -1.76
H 1.68 0.76 -2.71
H -0.34 -1.41 1.85
H 1.52 1.67 -1.38
N 1.67 0.72 -1.70
C 0.72 -0.41 0.24
H -0.91 0.53 -2.68

Rotational constants (GHz): 1.740, 1.240, 0.941